Calculated positions (Å), a relaxed molecule. Atoms in the order of the SMILES, hydrogens last

atom x y z
C1 -1.64 1.06 2.44
C2 -0.67 0.44 1.54
C3 0.13 -0.07 0.80
C4 1.08 -0.69 -0.10
C5 0.62 -1.76 -1.07
C6 0.90 -0.60 -1.59
C7 0.95 0.26 -2.77
O8 1.28 1.42 -2.73
H9 -1.15 1.42 3.35
H10 -2.41 0.36 2.73
H11 -2.12 1.91 1.96
H12 2.09 -0.76 0.29
H13 0.26 -2.77 -1.15
H14 0.66 -0.23 -3.71

Bonds of each atom but hydrogen, with their lengths:
C1: C2 1.46, H9 1.09, H10 1.08, H11 1.09
C2: C1 1.46, C3 1.20
C3: C2 1.20, C4 1.45
C4: C3 1.45, C5 1.52, C6 1.50, H12 1.08
C5: C4 1.52, C6 1.30, H13 1.08
C6: C4 1.50, C5 1.30, C7 1.46
C7: C6 1.46, O8 1.21, H14 1.10
O8: C7 1.21

Double bonds: C5=C6, C7=O8
Triple bond: C2#C3

SMILES: CC#C[C@H]1C=C1C=O